# Proton affinities, computed (gas phase, 298.15 K, machine-learned potential, ±0.02 eV)

## CC=CC=CC=O

ion formed	atom	proton affinity (eV)
CC=CC=CC=[OH+]	O	8.983

## NCCOS(=O)(=O)O

ion formed	atom	proton affinity (eV)
[NH3+]CCOS(=O)(=O)O	N	9.131